A relaxed molecule, calculated positions (Å). Atoms in the order of the SMILES, hydrogens last

O=C(CC1CC1)NCC1CC1:

Double bond: O1=C2

Angles: O1–C2–C3 122°, O1–C2–N7 123°, C3–C2–N7 116°, C2–C3–C4 117°, C3–C4–C5 120°, C3–C4–C6 120°, C5–C4–C6 60°, C4–C5–C6 61°, C4–C6–C5 60°, C2–N7–C8 122°, N7–C8–C9 113°, C8–C9–C10 118°, C8–C9–C11 119°, C10–C9–C11 60°, C9–C10–C11 60°, C9–C11–C10 60°

atom x y z
O1 1.11 0.32 1.92
C2 0.77 -0.30 0.93
C3 1.74 -1.19 0.18
C4 1.43 -1.46 -1.26
C5 1.96 -2.70 -1.91
C6 0.49 -2.59 -1.63
N7 -0.50 -0.27 0.44
C8 -1.53 0.55 1.04
C9 -1.68 1.89 0.38
C10 -0.67 2.96 0.70
C11 -2.08 3.07 1.22
H12 2.72 -0.72 0.29
H13 1.79 -2.14 0.73
H14 1.38 -0.59 -1.90
H15 2.29 -2.65 -2.94
H16 2.54 -3.38 -1.29
H17 -0.17 -2.46 -2.47
H18 0.09 -3.18 -0.82
H19 -0.68 -0.77 -0.41
H20 -1.26 0.69 2.08
H21 -2.47 0.00 1.00
H22 -2.06 1.87 -0.64
H23 0.11 2.69 1.39
H24 -0.37 3.63 -0.10
H25 -2.72 3.81 0.78
H26 -2.23 2.90 2.27